## Calculated deprotonation enthalpies (isolated molecules, 298.15 K, ±1.8 kJ/mol)

### CC1CCCC1N

ion formed: atom, deprotonation enthalpy (kJ/mol)
- CC1CCCC1[NH-]: N, 1645

### CC1CCCC1O

- CC1CCCC1[O-]: O, 1562

### CC1CCCC1[N+](=O)[O-]

- CC1CCC[C-]1[N+](=O)[O-]: C, 1485